# Conformers of N/C=C/C=N\S (computed, gas phase, atoms numbered as in the SMILES, hydrogens last, from a machine-learned potential, ±0.004 eV)

conformer	shape	ΔE (eV)
1	H7-N1-C2-C3 158°; C2-C3-C4-N5 179°; C4-N5-S6-H12 -180°	0.000
2	H7-N1-C2-C3 159°; C2-C3-C4-N5 3°; C4-N5-S6-H12 179°	0.130
3	H7-N1-C2-C3 -16°; C2-C3-C4-N5 42°; C4-N5-S6-H12 9°	0.276